Conformers (computed, gas phase, atoms numbered as in the SMILES, hydrogens last, ±0.1 kcal/mol)

COc1nccc(CO)n1:

conformer,shape,relative energy (kcal/mol)
1,C1-O2-C3-N4 0°; C6-C7-C8-O9 179°; C7-C8-O9-H18 1°; hydrogen bond O9-H···N10 2.00 Å,0.00
2,C1-O2-C3-N4 180°; C6-C7-C8-O9 178°; C7-C8-O9-H18 3°; hydrogen bond O9-H···N10 1.99 Å,0.96
3,C1-O2-C3-N4 1°; C6-C7-C8-O9 1°; C7-C8-O9-H18 -179°,2.05
4,C1-O2-C3-N4 180°; C6-C7-C8-O9 1°; C7-C8-O9-H18 -179°,2.30

COc1nccc(N(C)C)n1:

conformer,shape,relative energy (kcal/mol)
1,C1-O2-C3-N4 -1°; C6-C7-N8-C9 169°,0.00
2,C1-O2-C3-N4 180°; C6-C7-N8-C9 168°,0.70

COc1nccc(N)n1:

conformer,shape,relative energy (kcal/mol)
1,C1-O2-C3-N4 0°; C6-C7-N8-H15 -22°,0.00
2,C1-O2-C3-N4 180°; C6-C7-N8-H15 21°,0.75